# Computed electron affinities of radicals (gas phase, 298.15 K, machine-learned potential, ±0.5 kcal/mol)

| radical | anion | electron affinity (kcal/mol) |
| --- | --- | --- |
| CC(C)CC(C)OC(=O)[CH]N | CC(C)CC(C)OC(=O)[CH-]N | 25.8 |
| CC(C)CC(C)OC(=O)C[NH] | CC(C)CC(C)OC(=O)C[NH-] | 28.1 |
| CC(C)OC(=O)[CH]B(O)O | CC(C)OC(=O)[CH-]B(O)O | 57.2 |
| CC(C)OC(=O)CB([O])O | CC(C)OC(=O)CB([O-])O | 79.8 |
| CC(C)OC(=O)[CH]C(F)F | CC(C)OC(=O)[CH-]C(F)F | 58.5 |
| CC(C)OC(=O)[CH]C(N)=O | CC(C)OC(=O)[CH-]C(N)=O | 61.8 |
| CC(C)OC(=O)CC([NH])=O | CC(C)OC(=O)CC([NH-])=O | 71.4 |
| CC(C)OC(=O)[CH]C1CC1 | CC(C)OC(=O)[CH-]C1CC1 | 34.6 |
| CC(C)OC(=O)[CH]C1CCC1 | CC(C)OC(=O)[CH-]C1CCC1 | 38.6 |